## Enthalpies of homolysis, computed (isolated molecules, 298.15 K, some bonds left out, ±2 kJ/mol)

### CSc1nccc(C=O)n1

bond: radicals formed; enthalpy of homolysis (kJ/mol)
C-S: [CH3] + O=Cc1ccnc([S])n1; 325
C-S: C[S] + O=Cc1ccn[c]n1; 365
C-C: CSc1n[c]ccn1 + [CH]=O; 383
C-H: [CH2]Sc1nccc(C=O)n1 + [H]; 398
C-H: CSc1n[c]cc(C=O)n1 + [H]; 449
C-H: CSc1nc[c]c(C=O)n1 + [H]; 490
C-H: CSc1nccc([C]=O)n1 + [H]; 392

### CN=CCCOC

C-N: [CH3] + COCCC=[N]; 311
C-C: [CH]=NC + [CH2]COC; 380
C-C: [CH2]C=NC + [CH2]OC; 317
C-O: [CH2]CC=NC + C[O]; 363
C-O: CN=CCC[O] + [CH3]; 356
C-H: [CH2]N=CCCOC + [H]; 374
C-H: CN=[C]CCOC + [H]; 408
C-H: CN=C[CH]COC + [H]; 374
C-H: CN=CC[CH]OC + [H]; 401
C-H: [CH2]OCCC=NC + [H]; 407

### CC(C)(C)C(O)C(=O)OCF

C-C: [CH3] + C[C](C)C(O)C(=O)OCF; 362
C-C: C[C](C)C + O=C([CH]O)OCF; 301
C-O: CC(C)(C)[CH]C(=O)OCF + [OH]; 375
C-C: CC(C)(C)[CH]O + O=[C]OCF; 376
C-O: CC(C)(C)C(O)[C]=O + [O]CF; 395
C-F: [CH2]OC(=O)C(O)C(C)(C)C + [F]; 481
C-H: [CH2]C(C)(C)C(O)C(=O)OCF + [H]; 427
C-H: CC(C)(C)[C](O)C(=O)OCF + [H]; 354
O-H: CC(C)(C)C([O])C(=O)OCF + [H]; 455
C-H: CC(C)(C)C(O)C(=O)O[CH]F + [H]; 427

### CSCC#CCCc1ccccc1

C-S: [CH3] + [S]CC#CCCc1ccccc1; 320
C-S: C[S] + [CH2]C#CCCc1ccccc1; 262
C-C: [CH2]SC + [C]#CCCc1ccccc1; 493
C-C: [C]#CCSC + [CH2]Cc1ccccc1; 532
C-C: [CH2]C#CCSC + [CH2]c1ccccc1; 285
C-C: [CH2]CC#CCSC + [c]1ccccc1; 442
C-H: [CH2]SCC#CCCc1ccccc1 + [H]; 398
C-H: CS[CH]C#CCCc1ccccc1 + [H]; 345
C-H: CSCC#C[CH]Cc1ccccc1 + [H]; 373
C-H: CSCC#CC[CH]c1ccccc1 + [H]; 376
C-H: CSCC#CCCc1[c]cccc1 + [H]; 470
C-H: CSCC#CCCc1c[c]ccc1 + [H]; 471
C-H: CSCC#CCCc1cc[c]cc1 + [H]; 472

### N#Cc1cccc(C(=O)NCCl)c1

C-C: [C]#N + O=C(NCCl)c1c[c]ccc1; 555
C-C: N#Cc1c[c]ccc1 + O=[C]NCCl; 425
C-N: N#Cc1cccc([C]=O)c1 + [NH]CCl; 401
C-N: N#Cc1cccc(C([NH])=O)c1 + [CH2]Cl; 389
C-Cl: [CH2]NC(=O)c1cccc(C#N)c1 + [Cl]; 323
C-H: N#Cc1[c]ccc(C(=O)NCCl)c1 + [H]; 481
C-H: N#Cc1c[c]cc(C(=O)NCCl)c1 + [H]; 476
C-H: N#Cc1cc[c]c(C(=O)NCCl)c1 + [H]; 466
N-H: N#Cc1cccc(C(=O)[N]CCl)c1 + [H]; 455
C-H: N#Cc1cccc(C(=O)N[CH]Cl)c1 + [H]; 395
C-H: N#Cc1[c]c(C(=O)NCCl)ccc1 + [H]; 470